## Computed acidities (gas phase, 298.15 K, from a machine-learned potential, ±0.5 kcal/mol)

### COc1csc(S)n1

ion formed       atom  deprotonation enthalpy (kcal/mol)
COc1csc([S-])n1  S     328.3

### O=C(CC1CC1)OCO

ion formed          atom  deprotonation enthalpy (kcal/mol)
O=C([CH-]C1CC1)OCO  C     361.0

### NS(=O)(=O)C1CSCO1

ion formed             atom  deprotonation enthalpy (kcal/mol)
[NH-]S(=O)(=O)C1CSCO1  N     338.0
NS(=O)(=O)[C-]1CSCO1   C     360.7